Bond strengths, calculated (isolated molecules, 298.15 K, from a machine-learned potential, ±2 kJ/mol):

NC(C(=O)NCCl)C(F)(F)F

| bond | radicals formed | bond dissociation enthalpy (kJ/mol) |
| --- | --- | --- |
| C-Cl | [CH2]NC(=O)C(N)C(F)(F)F + chlorine atom ([Cl]) | 324 |
| C-C | N[CH]C(F)(F)F + O=[C]NCCl | 332 |
| C-C | N[CH]C(=O)NCCl + F[C](F)F | 333 |
| C-H | N[C](C(=O)NCCl)C(F)(F)F + hydrogen atom ([H]) | 344 |
| C-N | amino radical ([NH2]) + O=C([CH]C(F)(F)F)NCCl | 362 |
| C-H | NC(C(=O)N[CH]Cl)C(F)(F)F + hydrogen atom ([H]) | 399 |
| C-N | [NH]C(=O)C(N)C(F)(F)F + [CH2]Cl | 405 |
| C-N | NC([C]=O)C(F)(F)F + [NH]CCl | 412 |
| N-H | [NH]C(C(=O)NCCl)C(F)(F)F + hydrogen atom ([H]) | 431 |
| N-H | NC(C(=O)[N]CCl)C(F)(F)F + hydrogen atom ([H]) | 468 |
| C-F | NC([C](F)F)C(=O)NCCl + fluorine atom ([F]) | 526 |

NC(C(=O)NCCl)[N+](=O)[O-]

| bond | radicals formed | bond dissociation enthalpy (kJ/mol) |
| --- | --- | --- |
| C-N | N[CH]C(=O)NCCl + O=[N+][O-] | 185 |
| C-C | N[CH][N+](=O)[O-] + O=[C]NCCl | 298 |
| C-H | N[C](C(=O)NCCl)[N+](=O)[O-] + hydrogen atom ([H]) | 315 |
| C-Cl | [CH2]NC(=O)C(N)[N+](=O)[O-] + chlorine atom ([Cl]) | 322 |
| C-N | amino radical ([NH2]) + O=C([CH][N+](=O)[O-])NCCl | 365 |
| C-H | NC(C(=O)N[CH]Cl)[N+](=O)[O-] + hydrogen atom ([H]) | 399 |
| C-N | [NH]C(=O)C(N)[N+](=O)[O-] + [CH2]Cl | 404 |
| C-N | NC([C]=O)[N+](=O)[O-] + [NH]CCl | 419 |
| N-H | [NH]C(C(=O)NCCl)[N+](=O)[O-] + hydrogen atom ([H]) | 438 |
| N-H | NC(C(=O)[N]CCl)[N+](=O)[O-] + hydrogen atom ([H]) | 465 |

NC(C(=O)NCF)C(F)(F)F

| bond | radicals formed | bond dissociation enthalpy (kJ/mol) |
| --- | --- | --- |
| C-C | N[CH]C(=O)NCF + F[C](F)F | 329 |
| C-C | N[CH]C(F)(F)F + O=[C]NCF | 329 |
| C-H | N[C](C(=O)NCF)C(F)(F)F + hydrogen atom ([H]) | 344 |
| C-N | amino radical ([NH2]) + O=C([CH]C(F)(F)F)NCF | 362 |
| C-N | NC([C]=O)C(F)(F)F + [NH]CF | 409 |
| C-H | NC(C(=O)N[CH]F)C(F)(F)F + hydrogen atom ([H]) | 412 |
| C-N | [NH]C(=O)C(N)C(F)(F)F + [CH2]F | 431 |
| N-H | [NH]C(C(=O)NCF)C(F)(F)F + hydrogen atom ([H]) | 431 |
| C-F | [CH2]NC(=O)C(N)C(F)(F)F + fluorine atom ([F]) | 454 |
| N-H | NC(C(=O)[N]CF)C(F)(F)F + hydrogen atom ([H]) | 465 |
| C-F | NC([C](F)F)C(=O)NCF + fluorine atom ([F]) | 531 |

NC(C(=O)NCO)[N+](=O)[O-]

| bond | radicals formed | bond dissociation enthalpy (kJ/mol) |
| --- | --- | --- |
| C-N | N[CH]C(=O)NCO + O=[N+][O-] | 199 |
| C-C | N[CH][N+](=O)[O-] + O=[C]NCO | 301 |
| C-H | N[C](C(=O)NCO)[N+](=O)[O-] + hydrogen atom ([H]) | 317 |
| C-N | amino radical ([NH2]) + O=C([CH][N+](=O)[O-])NCO | 366 |
| C-O | [CH2]NC(=O)C(N)[N+](=O)[O-] + hydroxyl radical ([OH]) | 386 |
| C-H | NC(C(=O)N[CH]O)[N+](=O)[O-] + hydrogen atom ([H]) | 389 |
| C-N | [NH]C(=O)C(N)[N+](=O)[O-] + [CH2]O | 421 |
| C-N | NC([C]=O)[N+](=O)[O-] + [NH]CO | 429 |
| N-H | [NH]C(C(=O)NCO)[N+](=O)[O-] + hydrogen atom ([H]) | 439 |
| O-H | NC(C(=O)NC[O])[N+](=O)[O-] + hydrogen atom ([H]) | 452 |
| N-H | NC(C(=O)[N]CO)[N+](=O)[O-] + hydrogen atom ([H]) | 465 |

NC(C(=O)NCOC(F)(F)F)C1CO1

| bond | radicals formed | bond dissociation enthalpy (kJ/mol) |
| --- | --- | --- |
| C-C | N[CH]C1CO1 + O=[C]NCOC(F)(F)F | 336 |
| C-N | amino radical ([NH2]) + O=C([CH]C1CO1)NCOC(F)(F)F | 345 |
| C-C | N[CH]C(=O)NCOC(F)(F)F + [CH]1CO1 | 349 |
| C-H | N[C](C(=O)NCOC(F)(F)F)C1CO1 + hydrogen atom ([H]) | 351 |
| C-O | [CH2]NC(=O)C(N)C1CO1 + [O]C(F)(F)F | 388 |
| C-H | NC(C(=O)N[CH]OC(F)(F)F)C1CO1 + hydrogen atom ([H]) | 407 |
| C-N | NC([C]=O)C1CO1 + [NH]COC(F)(F)F | 412 |
| C-N | [NH]C(=O)C(N)C1CO1 + [CH2]OC(F)(F)F | 423 |
| N-H | [NH]C(C(=O)NCOC(F)(F)F)C1CO1 + hydrogen atom ([H]) | 423 |
| C-O | NC(C(=O)NC[O])C1CO1 + F[C](F)F | 431 |
| C-H | NC(C(=O)NCOC(F)(F)F)C1[CH]O1 + hydrogen atom ([H]) | 437 |
| C-H | NC([C]1CO1)C(=O)NCOC(F)(F)F + hydrogen atom ([H]) | 437 |
| N-H | NC(C(=O)[N]COC(F)(F)F)C1CO1 + hydrogen atom ([H]) | 474 |
| C-F | NC(C(=O)NCO[C](F)F)C1CO1 + fluorine atom ([F]) | 537 |

NC(C(=O)NCOc1ccccc1)c1cccs1

| bond | radicals formed | bond dissociation enthalpy (kJ/mol) |
| --- | --- | --- |
| C-O | [CH2]NC(=O)C(N)c1cccs1 + phenoxy radical ([O]c1ccccc1) | 266 |
| C-C | N[CH]c1cccs1 + O=[C]NCOc1ccccc1 | 292 |
| C-N | amino radical ([NH2]) + O=C([CH]c1cccs1)NCOc1ccccc1 | 306 |
| C-H | N[C](C(=O)NCOc1ccccc1)c1cccs1 + hydrogen atom ([H]) | 313 |
| C-C | N[CH]C(=O)NCOc1ccccc1 + [c]1cccs1 | 380 |
| C-H | NC(C(=O)N[CH]Oc1ccccc1)c1cccs1 + hydrogen atom ([H]) | 408 |
| C-N | [NH]C(=O)C(N)c1cccs1 + [CH2]Oc1ccccc1 | 414 |
| C-N | NC([C]=O)c1cccs1 + [NH]COc1ccccc1 | 420 |
| N-H | [NH]C(C(=O)NCOc1ccccc1)c1cccs1 + hydrogen atom ([H]) | 429 |
| C-O | NC(C(=O)NC[O])c1cccs1 + phenyl radical ([c]1ccccc1) | 429 |
| N-H | NC(C(=O)[N]COc1ccccc1)c1cccs1 + hydrogen atom ([H]) | 460 |
| C-H | NC(C(=O)NCOc1c[c]ccc1)c1cccs1 + hydrogen atom ([H]) | 471 |
| C-H | NC(C(=O)NCOc1cc[c]cc1)c1cccs1 + hydrogen atom ([H]) | 475 |
| C-H | NC(C(=O)NCOc1[c]cccc1)c1cccs1 + hydrogen atom ([H]) | 479 |
| C-H | NC(C(=O)NCOc1ccccc1)c1[c]ccs1 + hydrogen atom ([H]) | 482 |
| C-H | NC(C(=O)NCOc1ccccc1)c1c[c]cs1 + hydrogen atom ([H]) | 483 |
| C-H | NC(C(=O)NCOc1ccccc1)c1cc[c]s1 + hydrogen atom ([H]) | 492 |

NC(C(=O)NCS)c1ccccc1

| bond | radicals formed | bond dissociation enthalpy (kJ/mol) |
| --- | --- | --- |
| C-S | [CH2]NC(=O)C(N)c1ccccc1 + sulfanyl radical ([SH]) | 288 |
| C-C | N[CH]c1ccccc1 + O=[C]NCS | 301 |
| C-N | amino radical ([NH2]) + O=C([CH]c1ccccc1)NCS | 316 |
| C-H | N[C](C(=O)NCS)c1ccccc1 + hydrogen atom ([H]) | 319 |
| S-H | NC(C(=O)NC[S])c1ccccc1 + hydrogen atom ([H]) | 370 |
| C-C | N[CH]C(=O)NCS + phenyl radical ([c]1ccccc1) | 374 |
| C-H | NC(C(=O)N[CH]S)c1ccccc1 + hydrogen atom ([H]) | 384 |
| C-N | [NH]C(=O)C(N)c1ccccc1 + [CH2]S | 386 |
| C-N | NC([C]=O)c1ccccc1 + [NH]CS | 416 |
| N-H | [NH]C(C(=O)NCS)c1ccccc1 + hydrogen atom ([H]) | 424 |
| N-H | NC(C(=O)[N]CS)c1ccccc1 + hydrogen atom ([H]) | 462 |
| C-H | NC(C(=O)NCS)c1[c]cccc1 + hydrogen atom ([H]) | 470 |
| C-H | NC(C(=O)NCS)c1c[c]ccc1 + hydrogen atom ([H]) | 471 |
| C-H | NC(C(=O)NCS)c1cc[c]cc1 + hydrogen atom ([H]) | 472 |

NC(C(=O)NC[N+](=O)[O-])C(F)(F)F

| bond | radicals formed | bond dissociation enthalpy (kJ/mol) |
| --- | --- | --- |
| C-N | [CH2]NC(=O)C(N)C(F)(F)F + O=[N+][O-] | 229 |
| C-C | N[CH]C(=O)NC[N+](=O)[O-] + F[C](F)F | 327 |
| C-C | N[CH]C(F)(F)F + O=[C]NC[N+](=O)[O-] | 338 |
| C-H | N[C](C(=O)NC[N+](=O)[O-])C(F)(F)F + hydrogen atom ([H]) | 344 |
| C-N | amino radical ([NH2]) + O=C([CH]C(F)(F)F)NC[N+](=O)[O-] | 364 |
| C-H | NC(C(=O)N[CH][N+](=O)[O-])C(F)(F)F + hydrogen atom ([H]) | 373 |
| C-N | NC([C]=O)C(F)(F)F + [NH]C[N+](=O)[O-] | 412 |
| C-N | [NH]C(=O)C(N)C(F)(F)F + [CH2][N+](=O)[O-] | 414 |
| N-H | [NH]C(C(=O)NC[N+](=O)[O-])C(F)(F)F + hydrogen atom ([H]) | 435 |
| N-H | NC(C(=O)[N]C[N+](=O)[O-])C(F)(F)F + hydrogen atom ([H]) | 473 |
| C-F | NC([C](F)F)C(=O)NC[N+](=O)[O-] + fluorine atom ([F]) | 527 |